Computed geometry and vibrations of O=CCOC(=O)CC(F)(F)F, C5H5F3O3 (isolated molecules, Å, at the energy minimum):

Vibrational wavenumbers, cm⁻¹: 12, 54, 59, 95, 146, 157, 283, 292, 338, 347, 426, 535, 541, 588, 655, 722, 758, 829, 864, 875, 916, 963, 1087, 1114, 1140, 1189, 1258, 1296, 1302, 1337, 1385, 1401, 1408, 1461, 1474, 1798, 1823, 2947, 3066, 3110, 3126, 3177
Zero-point energy: 277.3 kJ/mol
Entropy at 298.15 K (vibrations below 60 cm^-1 counted as 60): 434.5 J/(mol K)
Rotational constants (GHz): 2.759, 0.546, 0.535

16
O=CCOC(=O)CC(F)(F)F C5H5F3O3
F 2.37 -1.12 -0.90
H -0.04 -0.79 -1.91
O 0.17 1.47 0.40
H 0.20 0.95 -2.17
C -2.21 0.22 1.79
C 0.07 0.40 -0.13
O -0.40 -0.71 0.48
F 2.26 -0.46 -2.94
O -2.79 0.55 0.79
H -1.00 -1.47 2.25
C -0.88 -0.49 1.79
C 0.46 0.10 -1.56
H -2.63 0.42 2.79
F 2.65 0.96 -1.37
H -0.17 0.10 2.38
C 1.95 -0.13 -1.69